## Geometry and vibrations, calculated (gas phase, Å, at the energy minimum)

### N[C@@H]1CCN(Br)C1, C4H9BrN2

Harmonic vibrations (cm^-1): 69, 151, 223, 285, 300, 409, 435, 442, 661, 775, 838, 845, 901, 939, 966, 1005, 1018, 1075, 1135, 1152, 1169, 1234, 1251, 1278, 1308, 1324, 1336, 1373, 1423, 1498, 1503, 1525, 1661, 2979, 2996, 3080, 3088, 3114, 3121, 3136, 3485, 3574
Zero-point energy: 3.725 eV
Entropy at 298.15 K (vibrations below 60 cm^-1 counted as 60): 361.4 J/(mol K)
Rotational constants (GHz): 4.594, 0.905, 0.817

16
C4H9BrN2
H -0.928 1.438 1.005
H -0.938 -0.770 1.837
C -0.127 0.843 0.571
C -0.130 -0.603 1.128
H 1.148 2.438 0.537
Br -0.097 -1.336 -2.864
H -1.456 0.562 -1.138
N 1.135 1.493 0.900
C -0.265 -1.506 -0.099
H 0.811 -0.777 1.645
H 0.057 1.411 -1.554
H -1.316 -1.743 -0.303
N 0.294 -0.647 -1.151
H 0.299 -2.433 -0.034
C -0.380 0.635 -0.930
H 1.894 0.997 0.449

### CC(C)c1ccc2c(O)c[nH]c2c1, C11H13NO

Harmonic vibrations (cm^-1): 41, 65, 79, 162, 183, 210, 235, 239, 252, 269, 287, 347, 417, 425, 465, 506, 554, 601, 605, 660, 668, 754, 769, 777, 790, 815, 868, 894, 932, 953, 960, 972, 1064, 1089, 1096, 1139, 1161, 1168, 1202, 1216, 1266, 1304, 1332, 1343, 1350, 1384, 1399, 1401, 1421, 1465, 1492, 1497, 1499, 1509, 1513, 1545, 1607, 1657, 1676, 3031, 3031, 3033, 3104, 3109, 3115, 3117, 3162, 3169, 3186, 3277, 3707, 3860
Zero-point energy: 5.917 eV
Entropy at 298.15 K (vibrations below 60 cm^-1 counted as 60): 458.8 J/(mol K)
Rotational constants (GHz): 2.027, 0.446, 0.396

26
C11H13NO
H 3.907 -2.229 2.053
C -0.325 0.440 -0.550
H -1.610 -0.397 -2.824
C -2.033 0.508 -2.391
H -2.449 1.115 -3.195
C 1.603 -0.614 0.399
C 1.731 -1.898 2.272
H 3.666 -0.794 -0.015
H -0.191 1.586 -2.316
N 2.895 -1.019 0.582
C 0.830 -1.149 1.451
H 0.494 -2.517 3.572
C -0.977 1.293 -1.615
H -2.386 2.323 -0.328
C -1.102 -0.094 0.504
C 2.976 -1.805 1.723
H -1.169 -1.271 2.287
H -1.995 3.196 -1.809
H -0.831 3.139 -0.478
H -2.854 0.215 -1.735
H -2.162 0.117 0.536
C -0.544 -0.878 1.495
C 1.034 0.179 -0.601
H 1.639 0.583 -1.403
C -1.580 2.565 -1.022
O 1.435 -2.593 3.408

### CC[C@@H]1C[C@H](C(F)(F)F)C[C@@](C)(CSc2coc(P(C)C)c2Cl)N1, C16H24ClF3NOPS

Harmonic vibrations (cm^-1): 17, 24, 34, 49, 55, 68, 81, 89, 107, 127, 132, 146, 159, 167, 180, 199, 201, 211, 215, 226, 237, 252, 267, 278, 287, 295, 312, 317, 336, 348, 391, 397, 442, 451, 460, 473, 497, 515, 526, 554, 582, 587, 590, 625, 675, 688, 698, 719, 724, 753, 798, 802, 829, 834, 862, 868, 892, 892, 913, 919, 931, 934, 951, 965, 975, 1022, 1044, 1046, 1061, 1090, 1113, 1127, 1139, 1145, 1150, 1168, 1182, 1194, 1212, 1216, 1247, 1247, 1276, 1296, 1308, 1309, 1309, 1316, 1328, 1330, 1338, 1346, 1363, 1385, 1400, 1403, 1412, 1414, 1435, 1457, 1464, 1470, 1475, 1477, 1481, 1482, 1487, 1498, 1503, 1507, 1509, 1520, 1523, 1583, 2927, 3029, 3034, 3036, 3036, 3038, 3041, 3045, 3054, 3056, 3074, 3100, 3103, 3108, 3113, 3121, 3124, 3126, 3131, 3132, 3132, 3134, 3273, 3512
Zero-point energy: 10.503 eV
Entropy at 298.15 K (vibrations below 60 cm^-1 counted as 60): 722.9 J/(mol K)
Rotational constants (GHz): 0.311, 0.109, 0.102

48
C16H24ClF3NOPS
H -0.299 1.753 -2.086
H 1.934 -4.449 -4.709
C 1.424 0.448 2.065
C -1.001 0.920 -2.122
H -0.665 -3.247 -4.749
S 2.842 0.399 0.932
O 1.924 -0.847 -2.666
H 1.886 0.450 3.054
H -0.428 -0.004 -2.201
C -2.541 0.412 4.018
C 2.214 -0.396 -0.489
C -1.533 0.443 2.897
H -2.896 -0.254 1.370
H -0.012 1.481 4.039
H 3.079 -4.039 -3.431
H -2.449 1.842 -0.820
H 0.414 1.801 -0.077
H 2.504 -2.775 -4.540
C 2.223 -3.676 -3.997
Cl 1.286 -2.791 0.628
C 1.649 -1.709 -0.641
H -1.089 2.526 3.113
H 0.893 -0.495 1.964
H -1.583 1.030 -3.036
H -0.690 -0.336 0.351
H 0.153 -1.688 -4.514
H -2.800 1.504 1.530
F -3.269 1.535 4.084
H 0.587 3.802 2.066
C -2.216 0.581 1.543
H -1.199 -2.164 -3.463
C -0.539 1.583 3.090
H 2.735 0.990 -2.150
H -2.660 0.109 -1.031
F -1.949 0.260 5.212
C 2.347 0.066 -1.761
C -1.912 0.895 -0.904
H -1.023 -0.522 2.954
P 0.815 -3.383 -2.852
N -0.255 1.729 0.682
F -3.403 -0.605 3.879
H 1.983 3.062 1.271
C -0.328 -2.524 -4.007
C -1.195 0.643 0.416
C 1.269 2.955 2.087
C 0.479 1.662 1.946
H 1.824 2.968 3.027
C 1.472 -1.946 -1.972

### C#C[C@@]12CC[C@@H](C(=O)OC)C[C@]13SCC[C@H]3[C@H](Cl)CN[C@H]2NN, C16H24ClN3O2S

Harmonic vibrations (cm^-1): 24, 43, 63, 85, 101, 108, 118, 128, 142, 159, 162, 178, 185, 198, 213, 218, 230, 253, 256, 297, 311, 319, 331, 343, 368, 383, 409, 414, 443, 450, 479, 506, 513, 532, 544, 598, 608, 640, 647, 664, 678, 716, 730, 751, 779, 801, 818, 819, 823, 844, 854, 910, 920, 949, 976, 985, 987, 992, 1010, 1019, 1028, 1039, 1054, 1071, 1096, 1106, 1124, 1142, 1150, 1156, 1177, 1182, 1186, 1196, 1203, 1214, 1225, 1234, 1240, 1248, 1267, 1270, 1281, 1296, 1316, 1323, 1325, 1336, 1341, 1349, 1360, 1374, 1380, 1386, 1404, 1415, 1442, 1478, 1485, 1490, 1490, 1496, 1497, 1503, 1509, 1509, 1522, 1530, 1668, 1784, 2152, 3024, 3034, 3046, 3057, 3062, 3063, 3070, 3073, 3081, 3084, 3103, 3109, 3118, 3121, 3128, 3135, 3139, 3145, 3176, 3454, 3464, 3482, 3524, 3583
Zero-point energy: 10.808 eV
Entropy at 298.15 K (vibrations below 60 cm^-1 counted as 60): 646.6 J/(mol K)
Rotational constants (GHz): 0.302, 0.180, 0.151

47
C16H24ClN3O2S
H -0.305 2.719 -0.615
C -1.666 -0.430 2.210
H 3.182 -5.185 0.550
H -2.867 2.591 -1.437
H 1.143 -0.748 -3.716
O 2.876 -3.213 1.124
C 1.726 -2.981 0.467
H -3.919 1.898 -0.215
O 0.948 -3.857 0.179
N -2.058 2.438 0.483
C -0.956 0.177 1.447
H -1.525 0.192 -3.887
C 3.103 -4.586 1.454
C 1.355 0.816 1.177
H 2.288 -4.969 2.063
H 1.352 1.334 2.133
C -0.880 -0.171 -3.091
H 0.692 0.890 -4.186
C -0.601 2.372 0.375
N -0.454 3.095 2.623
H 0.296 -1.831 -1.549
H 2.780 -0.709 1.722
C -1.172 0.558 -1.787
H -2.288 -0.970 2.882
N 0.028 3.300 1.293
H -1.048 -1.242 -3.000
C 1.743 -0.647 1.394
Cl -3.837 0.142 -2.364
S 1.387 0.831 -1.897
H -2.316 1.987 1.352
C -2.895 1.905 -0.586
H -0.584 -1.719 -0.042
H 4.036 -4.603 2.007
C 0.006 0.205 -0.843
H -1.025 1.610 -2.044
C -2.557 0.510 -1.150
C 0.599 0.140 -3.405
H 1.130 -1.051 2.202
C 0.245 -1.291 -0.606
H -2.648 -0.269 -0.399
C 1.565 -1.517 0.139
H 2.378 -1.269 -0.547
C -0.048 0.917 0.548
H 2.071 1.329 0.533
H 0.244 3.457 3.256
H -1.315 3.610 2.776
H -0.211 4.234 0.978